Distorted molecules: computed positions (Å) and forces (eV/Å, ±0.009); atoms in the order of the SMILES, hydrogens last

# C=CC/C=C/OP(=O)(OC)OC

Energy above the relaxed shape: 1.32 eV

atom x y z Fx Fy Fz
C1 3.96 -0.42 3.25 -4.44 -3.36 0.20
C2 3.21 -0.44 2.13 -0.46 -1.53 -0.41
C3 1.98 -1.41 1.74 1.86 2.75 5.03
C4 0.82 -0.54 1.46 1.62 -1.55 1.96
C5 0.20 -0.64 0.35 0.97 -0.74 -1.45
O6 -0.81 0.15 0.17 -4.15 2.19 -2.78
P7 -1.42 0.30 -1.35 -0.63 4.15 3.01
O8 -1.26 -0.83 -2.19 0.48 -1.78 -1.54
O9 -2.94 0.75 -1.05 1.38 -0.34 -0.90
C10 -3.91 -0.32 -0.91 0.45 0.26 1.27
O11 -0.74 1.73 -1.75 -1.12 -1.78 -0.18
C12 -0.89 2.13 -3.14 -0.28 0.15 -0.51
H13 3.63 -1.07 4.10 0.60 0.58 -0.75
H14 4.71 0.22 3.40 2.81 2.35 0.43
H15 3.52 0.20 1.34 0.05 0.55 -0.65
H16 1.88 -2.04 2.67 -0.31 0.43 -0.96
H17 2.25 -2.00 0.96 0.73 -1.60 -2.33
H18 0.39 0.09 2.18 -0.07 0.74 0.98
H19 0.49 -1.22 -0.49 0.39 -0.92 -0.73
H20 -3.84 -1.05 -1.72 0.32 -0.03 0.41
H21 -3.71 -0.69 0.13 -0.58 -0.37 -1.20
H22 -4.87 0.16 -0.96 -0.26 0.09 0.12
H23 -1.93 2.45 -3.42 0.83 -0.26 0.71
H24 -0.61 1.31 -3.82 0.04 0.20 0.32
H25 -0.20 2.97 -3.26 -0.24 -0.19 -0.04

# O=CC[C@@H](C[SiH3])[C@@H]1CO1

Energy above the relaxed shape: 1.97 eV

atom x y z Fx Fy Fz
O1 -2.54 -0.17 -0.35 0.05 -0.01 0.02
C2 -1.86 -0.59 -1.25 -0.13 0.01 -0.06
C3 -0.37 -0.76 -1.21 -0.01 -0.13 0.14
C4 0.34 -0.27 0.06 -0.26 -0.85 0.85
C5 0.12 1.21 0.37 -0.41 -1.90 1.07
Si6 0.59 1.98 -1.15 -0.28 6.49 1.73
C7 -0.05 -1.12 1.24 0.04 -0.15 -0.09
C8 0.95 -1.61 2.18 0.01 0.01 0.00
O9 0.40 -2.48 1.19 0.00 -0.05 0.02
H10 -2.33 -0.91 -2.20 0.01 -0.01 0.00
H11 -0.17 -1.83 -1.35 0.04 0.03 -0.02
H12 0.03 -0.27 -2.10 0.00 -0.09 -0.15
H13 1.41 -0.44 -0.11 0.03 -0.03 0.02
H14 -0.92 1.39 0.65 0.07 0.09 -0.25
H15 0.73 1.48 1.24 0.11 0.20 -0.36
H16 -0.36 2.27 -2.15 -0.94 -0.53 -1.27
H17 1.93 2.11 -1.50 1.54 -0.73 -0.66
H18 0.52 3.79 -0.51 0.14 -2.40 -0.98
H19 -1.07 -1.01 1.58 -0.01 0.02 -0.01
H20 0.67 -1.84 3.20 0.00 0.01 0.00
H21 1.99 -1.35 2.02 0.01 0.00 0.00